**Conformers, computed (isolated molecules, atoms numbered as in the SMILES, hydrogens last, machine-learned potential, ±0.1 kcal/mol)**

C1CS[C@H]2C[C@H]3CCS[C@H]3N[C@H]2C1:

{"conformer": "1", "shape": "C5 on C4 equatorial; N11 on C12 axial; S3 on C4 axial; C7 on C6 axial; S9 on C10 equatorial; C13 on C12 equatorial", "relative_energy_kcal_per_mol": 0.00}
{"conformer": "2", "shape": "differs in other angles", "relative_energy_kcal_per_mol": 4.50}
{"conformer": "3", "shape": "differs in other angles", "relative_energy_kcal_per_mol": 4.67}
{"conformer": "4", "shape": "differs in other angles", "relative_energy_kcal_per_mol": 5.91}
{"conformer": "5", "shape": "differs in other angles", "relative_energy_kcal_per_mol": 5.97}

C1CS[C@H]2C[C@H]3CCS[C@@H]3N[C@@H]2C1:

{"conformer": "1", "shape": "C5 on C4 equatorial; N11 on C12 equatorial; S3 on C4 equatorial; C7 on C6 equatorial; S9 on C10 equatorial; C13 on C12 equatorial", "relative_energy_kcal_per_mol": 0.00}
{"conformer": "2", "shape": "differs in other angles", "relative_energy_kcal_per_mol": 4.97}
{"conformer": "3", "shape": "differs in other angles", "relative_energy_kcal_per_mol": 6.15}

N[C@](O)(CCO)c1cccs1:

{"conformer": "1", "shape": "H12-N1-C2-O3 57°; N1-C2-O3-H14 70°; N1-C2-C4-C5 178°; C2-C4-C5-O6 -73°; C4-C5-O6-H19 46°; hydrogen bond O6-H···O3 1.97 Å", "relative_energy_kcal_per_mol": 0.00}
{"conformer": "2", "shape": "H12-N1-C2-O3 -61°; N1-C2-O3-H14 -157°; N1-C2-C4-C5 -178°; C2-C4-C5-O6 -62°; C4-C5-O6-H19 -75°; hydrogen bond O3-H···O6 1.91 Å", "relative_energy_kcal_per_mol": 0.19}
{"conformer": "3", "shape": "H12-N1-C2-O3 -61°; N1-C2-O3-H14 -78°; N1-C2-C4-C5 50°; C2-C4-C5-O6 55°; C4-C5-O6-H19 178°; hydrogen bond O3-H···O6 1.97 Å", "relative_energy_kcal_per_mol": 0.75}
{"conformer": "4", "shape": "H12-N1-C2-O3 57°; N1-C2-O3-H14 -79°; N1-C2-C4-C5 58°; C2-C4-C5-O6 59°; C4-C5-O6-H19 77°; hydrogen bond O3-H···O6 1.96 Å", "relative_energy_kcal_per_mol": 1.12}
{"conformer": "5", "shape": "H12-N1-C2-O3 -150°; N1-C2-O3-H14 36°; N1-C2-C4-C5 174°; C2-C4-C5-O6 -73°; C4-C5-O6-H19 47°; hydrogen bond O6-H···O3 1.98 Å", "relative_energy_kcal_per_mol": 1.62}

O=C(/C=C/c1ccccc1)OCC1CCC1:

{"conformer": "1", "shape": "O1-C2-C3-C4 -1°; C3-C4-C5-C6 177°; O1-C2-O11-C12 0°; C2-O11-C12-C13 -83°; O11-C12-C13-C14 -68°", "relative_energy_kcal_per_mol": 0.00}
{"conformer": "2", "shape": "O1-C2-C3-C4 -1°; C3-C4-C5-C6 178°; O1-C2-O11-C12 0°; C2-O11-C12-C13 -180°; O11-C12-C13-C14 70°", "relative_energy_kcal_per_mol": 0.01}
{"conformer": "3", "shape": "O1-C2-C3-C4 3°; C3-C4-C5-C6 -169°; O1-C2-O11-C12 -1°; C2-O11-C12-C13 -80°; O11-C12-C13-C14 -64°", "relative_energy_kcal_per_mol": 0.05}
{"conformer": "4", "shape": "O1-C2-C3-C4 178°; C3-C4-C5-C6 -5°; O1-C2-O11-C12 -2°; C2-O11-C12-C13 -82°; O11-C12-C13-C14 -168°", "relative_energy_kcal_per_mol": 0.60}
{"conformer": "5", "shape": "O1-C2-C3-C4 0°; C3-C4-C5-C6 178°; O1-C2-O11-C12 1°; C2-O11-C12-C13 -179°; O11-C12-C13-C14 52°", "relative_energy_kcal_per_mol": 0.73}

O=C(/C=C\c1ccccc1)OCC1CCC1:

{"conformer": "1", "shape": "O1-C2-C3-C4 -137°; C3-C4-C5-C6 -138°; O1-C2-O11-C12 4°; C2-O11-C12-C13 -179°; O11-C12-C13-C14 54°", "relative_energy_kcal_per_mol": 0.00}
{"conformer": "2", "shape": "O1-C2-C3-C4 -137°; C3-C4-C5-C6 -140°; O1-C2-O11-C12 4°; C2-O11-C12-C13 179°; O11-C12-C13-C14 -174°", "relative_energy_kcal_per_mol": 0.57}
{"conformer": "3", "shape": "O1-C2-C3-C4 2°; C3-C4-C5-C6 -2°; O1-C2-O11-C12 0°; C2-O11-C12-C13 -177°; O11-C12-C13-C14 -53°", "relative_energy_kcal_per_mol": 0.78}
{"conformer": "4", "shape": "O1-C2-C3-C4 -2°; C3-C4-C5-C6 159°; O1-C2-O11-C12 1°; C2-O11-C12-C13 81°; O11-C12-C13-C14 169°", "relative_energy_kcal_per_mol": 0.98}
{"conformer": "5", "shape": "O1-C2-C3-C4 15°; C3-C4-C5-C6 31°; O1-C2-O11-C12 -3°; C2-O11-C12-C13 -93°; O11-C12-C13-C14 179°", "relative_energy_kcal_per_mol": 1.14}

C#CC[C@H](C)C(C)C:

{"conformer": "1", "shape": "C2-C3-C4-C5 68°; C3-C4-C6-C7 -53°", "relative_energy_kcal_per_mol": 0.00}
{"conformer": "2", "shape": "C2-C3-C4-C5 -176°; C3-C4-C6-C7 65°", "relative_energy_kcal_per_mol": 0.21}
{"conformer": "3", "shape": "C2-C3-C4-C5 -66°; C3-C4-C6-C7 -171°", "relative_energy_kcal_per_mol": 0.43}
{"conformer": "4", "shape": "C2-C3-C4-C5 -65°; C3-C4-C6-C7 57°", "relative_energy_kcal_per_mol": 0.53}
{"conformer": "5", "shape": "C2-C3-C4-C5 -61°; C3-C4-C6-C7 -61°", "relative_energy_kcal_per_mol": 0.60}